## Reaction energies (computed, gas phase, 298.15 K, machine-learned potential, ±0.7 kcal/mol)

{"reaction": "CCC1CCC(CN)CC1CO + ClCl -> CCC1CCC(Cl)(CN)CC1CO + Cl", "type": "chlorination of a saturated carbon", "reaction_enthalpy_kcal_per_mol": -35.1}
{"reaction": "CCC1CCC(CN)CC1CO -> CCC1CCC(CN)CC1C=O + [H][H]", "type": "loss of hydrogen from the alcohol", "reaction_enthalpy_kcal_per_mol": 16.8}
{"reaction": "CCC1CCC(CN)CC1CO + ClCl -> CCC1CCC(C(N)Cl)CC1CO + Cl", "type": "chlorination of a saturated carbon", "reaction_enthalpy_kcal_per_mol": -34.8}
{"reaction": "CCC1CCC(CN)CC1CO -> C=C1CC(CN)CCC1CC + O", "type": "loss of water", "reaction_enthalpy_kcal_per_mol": 6.1}
{"reaction": "FC(F)(F)c1ccc(C2CC2)nc1 + [H][H] -> CC(C)c1ccc(C(F)(F)F)cn1", "type": "opening of the three-membered ring with hydrogen", "reaction_enthalpy_kcal_per_mol": -37.1}
{"reaction": "FC(F)(F)c1ccc(C2CC2)nc1 + ClCl -> FC(F)(F)c1ccc(C2CC2)nc1Cl + Cl", "type": "chlorination of the aromatic ring", "reaction_enthalpy_kcal_per_mol": -30.1}
{"reaction": "FC(F)(F)c1ccc(C2CC2)nc1 + [H][H] -> CCCc1ccc(C(F)(F)F)cn1", "type": "opening of the three-membered ring with hydrogen", "reaction_enthalpy_kcal_per_mol": -35.7}
{"reaction": "FC(F)(F)c1ccc(C2CC2)nc1 + O[N+](=O)[O-] -> O=[N+]([O-])c1cc(C(F)(F)F)cnc1C1CC1 + O", "type": "nitration of the aromatic ring with nitric acid", "reaction_enthalpy_kcal_per_mol": -25.6}